Conformers, calculated (isolated molecules, atoms numbered as in the SMILES, hydrogens last, machine-learned potential, ±0.004 eV):

COc1cnc(O)cn1:

conformer: shape, energy above the lowest (eV)
- 1: C1-O2-C3-C4 179°; N5-C6-O7-H14 0°, 0.000
- 2: C1-O2-C3-C4 1°; N5-C6-O7-H14 0°, 0.148
- 3: C1-O2-C3-C4 180°; N5-C6-O7-H14 -180°, 0.180

COc1cnc(OC)cn1:

- 1: C1-O2-C3-C4 180°; N5-C6-O7-C8 0°, 0.000
- 2: C1-O2-C3-C4 -180°; N5-C6-O7-C8 180°, 0.133
- 3: C1-O2-C3-C4 -1°; N5-C6-O7-C8 -180°, 0.298

COc1cnc(SC)cn1:

- 1: C1-O2-C3-C4 -179°; N5-C6-S7-C8 0°, 0.000
- 2: C1-O2-C3-C4 -1°; N5-C6-S7-C8 1°, 0.150

CS(=O)(=O)c1cnc(C(=O)O)cn1:

- 1: C1-S2-C5-C6 135°; N7-C8-C9-O10 -179°; C8-C9-O11-H18 0°; hydrogen bond O11-H···N7 2.04 Å, 0.000
- 2: C1-S2-C5-C6 135°; N7-C8-C9-O10 179°; C8-C9-O11-H18 -180°, 0.088
- 3: C1-S2-C5-C6 135°; N7-C8-C9-O10 3°; C8-C9-O11-H18 -180°, 0.140